Calculated conformers (gas phase, atoms numbered as in the SMILES, hydrogens last, from a machine-learned potential, ±0.1 kcal/mol)

NN[C@@H]1C[C@H]1NS(=O)(=O)c1cccnn1:

| conformer | shape | ΔE (kcal/mol) |
| --- | --- | --- |
| 1 | H16-N1-N2-C3 -85°; N1-N2-C3-C4 155°; C4-C5-N6-S7 157°; C5-N6-S7-O8 14°; N6-S7-C10-C11 -111° | 0.00 |
| 2 | H16-N1-N2-C3 -35°; N1-N2-C3-C4 -96°; C4-C5-N6-S7 134°; C5-N6-S7-O8 -59°; N6-S7-C10-C11 112° | 1.09 |
| 3 | H16-N1-N2-C3 -33°; N1-N2-C3-C4 -88°; C4-C5-N6-S7 159°; C5-N6-S7-O8 45°; N6-S7-C10-C11 139° | 1.44 |
| 4 | H16-N1-N2-C3 -34°; N1-N2-C3-C4 -92°; C4-C5-N6-S7 142°; C5-N6-S7-O8 138°; N6-S7-C10-C11 -127° | 1.63 |
| 5 | H16-N1-N2-C3 83°; N1-N2-C3-C4 -88°; C4-C5-N6-S7 -89°; C5-N6-S7-O8 -178°; N6-S7-C10-C11 -139° | 1.91 |

NN[C@@H]1C[C@@]2(Br)SCSCC[C@@H]2NC[C@@H](S)[C@H]1C(F)F:

| conformer | shape | ΔE (kcal/mol) |
| --- | --- | --- |
| 1 | H21-N1-N2-C3 -86°; N1-N2-C3-C4 58°; C14-C15-S16-H38 -57°; C15-C17-C18-F19 74° | 0.00 |
| 2 | H21-N1-N2-C3 97°; N1-N2-C3-C4 -56°; C14-C15-S16-H38 -169°; C15-C17-C18-F19 -51° | 0.71 |
| 3 | H21-N1-N2-C3 -82°; N1-N2-C3-C4 -66°; C14-C15-S16-H38 -77°; C15-C17-C18-F19 -45° | 1.28 |
| 4 | H21-N1-N2-C3 89°; N1-N2-C3-C4 55°; C14-C15-S16-H38 69°; C15-C17-C18-F19 -66° | 1.64 |
| 5 | H21-N1-N2-C3 96°; N1-N2-C3-C4 -72°; C14-C15-S16-H38 -78°; C15-C17-C18-F19 -53° | 2.35 |